Conformers, computed (gas phase, atoms numbered as in the SMILES, hydrogens last, from a machine-learned potential, ±0.004 eV)

**CN(C)CC#CCC#N**

conformer,shape,relative energy (eV)
1,C1-N2-C4-C5 62°,0.000
2,C1-N2-C4-C5 -63°,0.004
3,C1-N2-C4-C5 174°,0.042
4,C1-N2-C4-C5 65°,0.045

19
CN(C)CC#CCC#N conformer 1, 0.000 eV
C 0.909 -0.839 -1.759
N 0.646 0.588 -1.667
C 1.588 1.229 -0.765
C -0.730 0.856 -1.285
C -1.107 0.342 0.047
C -1.349 -0.102 1.142
C -1.649 -0.640 2.469
C -0.490 -1.315 3.063
N 0.418 -1.847 3.541
H 0.203 -1.295 -2.451
H 0.830 -1.349 -0.790
H 1.915 -0.989 -2.146
H 2.598 1.083 -1.145
H 1.540 0.828 0.256
H 1.387 2.299 -0.728
H -1.388 0.413 -2.033
H -0.891 1.934 -1.305
H -2.469 -1.356 2.413
H -1.960 0.158 3.143

19
CN(C)CC#CCC#N conformer 2, 0.004 eV
C 0.740 0.165 -2.016
N 0.664 -1.144 -1.388
C 1.794 -1.361 -0.503
C -0.602 -1.334 -0.699
C -0.844 -0.400 0.419
C -0.994 0.388 1.318
C -1.198 1.339 2.411
C -1.760 2.613 1.946
N -2.202 3.620 1.594
H 1.660 0.227 -2.593
H -0.102 0.294 -2.693
H 0.730 0.987 -1.287
H 2.714 -1.310 -1.083
H 1.851 -0.618 0.304
H 1.723 -2.352 -0.057
H -0.639 -2.355 -0.319
H -1.409 -1.227 -1.424
H -0.253 1.548 2.913
H -1.873 0.920 3.156

19
CN(C)CC#CCC#N conformer 3, 0.042 eV
C 1.450 2.572 0.199
N 1.040 1.219 -0.132
C 1.784 0.260 0.666
C -0.392 1.082 0.095
C -0.907 -0.211 -0.356
C -1.340 -1.275 -0.715
C -1.859 -2.568 -1.158
C -2.358 -3.382 -0.043
N -2.755 -4.034 0.824
H 2.517 2.680 0.013
H 0.917 3.284 -0.427
H 1.257 2.821 1.255
H 2.846 0.364 0.453
H 1.628 0.411 1.746
H 1.475 -0.751 0.411
H -0.902 1.875 -0.454
H -0.647 1.210 1.161
H -1.079 -3.132 -1.669
H -2.673 -2.428 -1.869

19
CN(C)CC#CCC#N conformer 4, 0.045 eV
C -0.148 -1.927 -0.431
N 0.289 -1.361 0.834
C 1.238 -2.249 1.479
C 0.910 -0.060 0.631
C -0.032 0.934 0.116
C -0.796 1.758 -0.316
C -1.733 2.754 -0.835
C -1.101 3.671 -1.791
N -0.620 4.402 -2.545
H -0.626 -2.887 -0.248
H -0.868 -1.263 -0.902
H 0.693 -2.082 -1.126
H 0.768 -3.215 1.651
H 2.143 -2.408 0.871
H 1.536 -1.836 2.441
H 1.766 -0.124 -0.061
H 1.298 0.287 1.590
H -2.150 3.345 -0.021
H -2.566 2.261 -1.337

**CN(C)CC#CCN**

conformer,shape,relative energy (eV)
1,C1-N2-C4-C5 63°; C6-C7-N8-H19 -59°,0.000
2,C1-N2-C4-C5 -175°; C6-C7-N8-H19 -58°,0.035
3,C1-N2-C4-C5 -64°; C6-C7-N8-H19 -58°,0.040
4,C1-N2-C4-C5 63°; C6-C7-N8-H19 58°,0.052
5,C1-N2-C4-C5 62°; C6-C7-N8-H19 59°,0.058

**CN(C)CC#Cc1ccc(N)cc1**

conformer,shape,relative energy (eV)
1,C1-N2-C4-C5 -62°; C9-C10-N11-H24 -157°,0.000
2,C1-N2-C4-C5 176°; C9-C10-N11-H24 26°,0.037